Bonds broken and formed, calculated (gas phase, 298.15 K, bond dissociation enthalpies in kJ/mol, ±2 kJ/mol)

COC(=O)C(=O)CC(=O)CO + hydrogen sulfide (S) -> COC(=O)C(=O)CC(=O)CS + water (O); broken C-O in COC(=O)C(=O)CC(=O)CO 375.8, S-H in hydrogen sulfide (S) 380.5; formed C-S in COC(=O)C(=O)CC(=O)CS 287.0, O-H in water (O) 496.4; ΔH 756.3 - 783.4 = -27.1 kJ/mol

NC(CO)C(=O)OCCl + chlorine (ClCl) -> NC(Cl)(CO)C(=O)OCCl + hydrogen chloride (Cl); broken C-H in NC(CO)C(=O)OCCl 338.2, Cl-Cl in chlorine (ClCl) 242.0; formed C-Cl in NC(Cl)(CO)C(=O)OCCl 275.8, H-Cl in hydrogen chloride (Cl) 431.1; ΔH 580.2 - 706.9 = -126.7 kJ/mol